Heats of reaction, computed (isolated molecules, 298.15 K, machine-learned potential, ±3 kJ/mol)

reaction: type; heat of reaction (kJ/mol); Gibbs energy of reaction (kJ/mol)
- CC(C)(C)C(=O)COC(F)(F)F + NO ⇌ CC(C)(C)C(COC(F)(F)F)=NO + O: oxime formation; -46; -38
- CC(C)(C)C(=O)COC(F)(F)F + CO ⇌ COC(O)(COC(F)(F)F)C(C)(C)C: addition of methanol to the carbonyl group; -40; 16
- CC(C)(C)C(=O)COC(F)(F)F + O ⇌ CC(C)(C)C(O)(O)COC(F)(F)F: hydration of the carbonyl group; -35; 15
- CC(C)(C)C(=O)COC(F)(F)F + ClCl ⇌ CC(C)(CCl)C(=O)COC(F)(F)F + Cl: chlorination of a saturated carbon; -119; -117
- CC(C)(C)CC(=O)CC(=O)O ⇌ CC(=O)CC(C)(C)C + O=C=O: loss of carbon dioxide; -37; -86
- CC(C)(C)CC(=O)CC(=O)O + C ⇌ CC + CC(C)CC(=O)CC(=O)O: exchange of groups with methane; 17; 9
- CC(C)(C)CC(=O)CC(=O)O + CO ⇌ COC(O)(CC(=O)O)CC(C)(C)C: addition of methanol to the carbonyl group; -28; 29
- CC(C)(C)CC(=O)CC(=O)O + ClCl ⇌ CC(C)(C)C(Cl)C(=O)CC(=O)O + Cl: chlorination of a saturated carbon; -115; -115
- CC(C)(C)CC(=O)CN + O ⇌ CC(C)(C)CC(O)(O)CN: hydration of the carbonyl group; -21; 33
- CC(C)(C)CC(=O)CN + [H][H] ⇌ CC(C)(C)CC(O)CN: hydrogenation of the C=O bond; -63; -23
- CC(C)(C)CC(=O)CN + NO ⇌ CC(C)(C)CC(CN)=NO + O: oxime formation; -39; -30
- CC(C)(C)CC(=O)CN + CN ⇌ CN=C(CN)CC(C)(C)C + O: imine formation with methylamine; 14; 19
- CC(C)(C)CC(=O)O + CN ⇌ CNC(=O)CC(C)(C)C + O: condensation of the acid with methylamine; -26; -25
- CC(C)(C)CC(=O)O + CO ⇌ COC(=O)CC(C)(C)C + O: esterification with methanol; -21; -16
- CC(C)(C)CC(=O)O + ClCl ⇌ CC(C)(CCl)CC(=O)O + Cl: chlorination of a saturated carbon; -123; -121
- CC(C)(C)CC(=O)O + C ⇌ CCC(C)(C)C + O=CO: exchange of groups with methane; 42; 33